**Conformers of C=CC[C@H]1C=C[C@H](N)C=C1, calculated (gas phase, atoms numbered as in the SMILES, hydrogens last, machine-learned potential, ±0.1 kcal/mol)**

| conformer | shape | ΔE (kcal/mol) |
| --- | --- | --- |
| 1 | C1-C2-C3-C4 118°; C2-C3-C4-C5 170°; C6-C7-N8-H20 -69° | 0.00 |
| 2 | C1-C2-C3-C4 -117°; C2-C3-C4-C5 65°; C6-C7-N8-H20 -69° | 0.03 |
| 3 | C1-C2-C3-C4 123°; C2-C3-C4-C5 -62°; C6-C7-N8-H20 62° | 0.26 |
| 4 | C1-C2-C3-C4 123°; C2-C3-C4-C5 -62°; C6-C7-N8-H20 -70° | 0.31 |
| 5 | C1-C2-C3-C4 112°; C2-C3-C4-C5 61°; C6-C7-N8-H20 -55° | 0.47 |